# Bond lengths and angles (computed, isolated molecules, atoms numbered as in the SMILES, hydrogens last)

## N[C@@H](O)[C@H](O)CCO

{"bond": "N1-C2", "length_angstrom": 1.462}
{"bond": "C2-O3", "length_angstrom": 1.399}
{"bond": "C2-C4", "length_angstrom": 1.525}
{"bond": "C4-O5", "length_angstrom": 1.427}
{"bond": "C4-C6", "length_angstrom": 1.512}
{"bond": "C6-C7", "length_angstrom": 1.522}
{"bond": "C7-O8", "length_angstrom": 1.413}
{"bond": "N1-H9", "length_angstrom": 1.011}
{"bond": "N1-H10", "length_angstrom": 1.013}
{"bond": "C2-H11", "length_angstrom": 1.093}
{"bond": "O3-H12", "length_angstrom": 0.964}
{"bond": "C4-H13", "length_angstrom": 1.098}
{"bond": "O5-H14", "length_angstrom": 0.966}
{"bond": "C6-H15", "length_angstrom": 1.093}
{"bond": "C6-H16", "length_angstrom": 1.090}
{"bond": "C7-H17", "length_angstrom": 1.088}
{"bond": "C7-H18", "length_angstrom": 1.097}
{"bond": "O8-H19", "length_angstrom": 0.962}

{"angle": "N1-C2-O3", "value_degrees": 108.7}
{"angle": "N1-C2-C4", "value_degrees": 106.9}
{"angle": "O3-C2-C4", "value_degrees": 111.7}
{"angle": "C2-C4-O5", "value_degrees": 107.6}
{"angle": "C2-C4-C6", "value_degrees": 113.6}
{"angle": "O5-C4-C6", "value_degrees": 108.8}
{"angle": "C4-C6-C7", "value_degrees": 112.9}
{"angle": "C6-C7-O8", "value_degrees": 113.1}

## NC(=O)c1cc(S(=O)(=O)c2nnco2)nc(C(N)=O)n1

{"bond": "N1-C2", "length_angstrom": 1.343}
{"bond": "C2=O3", "length_angstrom": 1.216}
{"bond": "C2-C4", "length_angstrom": 1.511}
{"bond": "C4:C5", "length_angstrom": 1.395}
{"bond": "C5:C6", "length_angstrom": 1.379}
{"bond": "C6-S7", "length_angstrom": 1.784}
{"bond": "S7=O8", "length_angstrom": 1.424}
{"bond": "S7=O9", "length_angstrom": 1.422}
{"bond": "S7-C10", "length_angstrom": 1.775}
{"bond": "C10:N11", "length_angstrom": 1.286}
{"bond": "N11:N12", "length_angstrom": 1.403}
{"bond": "N12:C13", "length_angstrom": 1.286}
{"bond": "C13:O14", "length_angstrom": 1.356}
{"bond": "C6:N15", "length_angstrom": 1.328}
{"bond": "N15:C16", "length_angstrom": 1.331}
{"bond": "C16-C17", "length_angstrom": 1.518}
{"bond": "C17-N18", "length_angstrom": 1.348}
{"bond": "C17=O19", "length_angstrom": 1.211}
{"bond": "C16:N20", "length_angstrom": 1.332}
{"bond": "N20:C4", "length_angstrom": 1.328}
{"bond": "O14:C10", "length_angstrom": 1.346}
{"bond": "N1-H21", "length_angstrom": 1.003}
{"bond": "N1-H22", "length_angstrom": 1.005}
{"bond": "C5-H23", "length_angstrom": 1.079}
{"bond": "C13-H24", "length_angstrom": 1.074}
{"bond": "N18-H25", "length_angstrom": 1.002}
{"bond": "N18-H26", "length_angstrom": 1.003}

{"angle": "N1-C2-O3", "value_degrees": 126.1}
{"angle": "N1-C2-C4", "value_degrees": 113.7}
{"angle": "O3-C2-C4", "value_degrees": 120.3}
{"angle": "C2-C4-C5", "value_degrees": 119.5}
{"angle": "C2-C4-N20", "value_degrees": 117.9}
{"angle": "C5-C4-N20", "value_degrees": 122.6}
{"angle": "C4-C5-C6", "value_degrees": 114.5}
{"angle": "C5-C6-S7", "value_degrees": 120.1}
{"angle": "C5-C6-N15", "value_degrees": 124.4}
{"angle": "S7-C6-N15", "value_degrees": 115.5}
{"angle": "C6-S7-O8", "value_degrees": 108.0}
{"angle": "C6-S7-O9", "value_degrees": 109.9}
{"angle": "C6-S7-C10", "value_degrees": 99.5}
{"angle": "O8-S7-O9", "value_degrees": 122.1}

## CC(C)(C)/C=C/[C@@H](C=O)OC(F)(F)F

{"bond": "C1-C2", "length_angstrom": 1.532}
{"bond": "C2-C3", "length_angstrom": 1.523}
{"bond": "C2-C4", "length_angstrom": 1.532}
{"bond": "C2-C5", "length_angstrom": 1.505}
{"bond": "C5=C6", "length_angstrom": 1.332}
{"bond": "C6-C7", "length_angstrom": 1.499}
{"bond": "C7-C8", "length_angstrom": 1.523}
{"bond": "C8=O9", "length_angstrom": 1.202}
{"bond": "C7-O10", "length_angstrom": 1.432}
{"bond": "O10-C11", "length_angstrom": 1.341}
{"bond": "C11-F12", "length_angstrom": 1.340}
{"bond": "C11-F13", "length_angstrom": 1.335}
{"bond": "C11-F14", "length_angstrom": 1.318}
{"bond": "C1-H15", "length_angstrom": 1.091}
{"bond": "C1-H16", "length_angstrom": 1.090}
{"bond": "C1-H17", "length_angstrom": 1.090}
{"bond": "C3-H18", "length_angstrom": 1.090}
{"bond": "C3-H19", "length_angstrom": 1.090}
{"bond": "C3-H20", "length_angstrom": 1.090}
{"bond": "C4-H21", "length_angstrom": 1.091}
{"bond": "C4-H22", "length_angstrom": 1.090}
{"bond": "C4-H23", "length_angstrom": 1.091}
{"bond": "C5-H24", "length_angstrom": 1.085}
{"bond": "C6-H25", "length_angstrom": 1.082}
{"bond": "C7-H26", "length_angstrom": 1.091}
{"bond": "C8-H27", "length_angstrom": 1.103}

{"angle": "C1-C2-C3", "value_degrees": 109.6}
{"angle": "C1-C2-C4", "value_degrees": 109.0}
{"angle": "C1-C2-C5", "value_degrees": 108.1}
{"angle": "C3-C2-C4", "value_degrees": 109.5}
{"angle": "C3-C2-C5", "value_degrees": 112.7}
{"angle": "C4-C2-C5", "value_degrees": 107.9}
{"angle": "C2-C5-C6", "value_degrees": 126.2}
{"angle": "C5-C6-C7", "value_degrees": 124.4}
{"angle": "C6-C7-C8", "value_degrees": 107.6}
{"angle": "C6-C7-O10", "value_degrees": 109.1}
{"angle": "C8-C7-O10", "value_degrees": 109.9}
{"angle": "C7-C8-O9", "value_degrees": 122.3}
{"angle": "C7-O10-C11", "value_degrees": 115.1}
{"angle": "O10-C11-F12", "value_degrees": 112.3}